Bond strengths (computed, gas phase, 298.15 K, machine-learned potential, ±0.6 kcal/mol)

CC(C)C1CC([N+](=O)[O-])CCC1=O

bond: radicals formed; bond dissociation enthalpy (kcal/mol)
C-N: CC(C)C1C[CH]CCC1=O + O=[N+][O-]; 61.7
C-C: isopropyl radical (C[CH]C) + O=C1[CH]CC([N+](=O)[O-])CC1; 79.0
C-H: CC(C)[C]1CC([N+](=O)[O-])CCC1=O + hydrogen atom ([H]); 87.5
C-C: methyl radical ([CH3]) + C[CH]C1CC([N+](=O)[O-])CCC1=O; 87.7
C-H: CC(C)C1CC([N+](=O)[O-])C[CH]C1=O + hydrogen atom ([H]); 91.8
C-H: CC(C)C1C[C]([N+](=O)[O-])CCC1=O + hydrogen atom ([H]); 95.2
C-H: C[C](C)C1CC([N+](=O)[O-])CCC1=O + hydrogen atom ([H]); 96.7
C-H: CC(C)C1CC([N+](=O)[O-])[CH]CC1=O + hydrogen atom ([H]); 98.5
C-H: CC(C)C1[CH]C([N+](=O)[O-])CCC1=O + hydrogen atom ([H]); 99.2
C-H: [CH2]C(C)C1CC([N+](=O)[O-])CCC1=O + hydrogen atom ([H]); 101.2

ON=CCn1ncnc1Sc1ncc(NO)o1

N-O: [NH]c1cnc(Sc2ncnn2CC=NO)o1 + hydroxyl radical ([OH]); 36.5
N-O: hydroxyl radical ([OH]) + [N]=CCn1ncnc1Sc1ncc(NO)o1; 63.5
N-H: O[N]c1cnc(Sc2ncnn2CC=NO)o1 + hydrogen atom ([H]); 70.5
C-N: [CH2]C=NO + ONc1cnc(SC2=NC=N[N]2)o1; 72.7
O-H: [O]Nc1cnc(Sc2ncnn2CC=NO)o1 + hydrogen atom ([H]); 74.5
C-S: ON=CCn1[c]ncn1 + ONc1cnc([S])o1; 79.9
C-H: ON=C[CH]n1ncnc1Sc1ncc(NO)o1 + hydrogen atom ([H]); 83.6
O-H: [O]N=CCn1ncnc1Sc1ncc(NO)o1 + hydrogen atom ([H]); 85.5
C-S: ON=CCn1ncnc1[S] + ONc1cn[c]o1; 85.6
C-C: [CH]=NO + [CH2]n1ncnc1Sc1ncc(NO)o1; 91.1
C-N: ON=CCn1ncnc1Sc1nc[c]o1 + [NH]O; 91.5
C-H: ON=[C]Cn1ncnc1Sc1ncc(NO)o1 + hydrogen atom ([H]); 107.4
C-H: ON=CCn1n[c]nc1Sc1ncc(NO)o1 + hydrogen atom ([H]); 118.7
C-H: ON=CCn1ncnc1Sc1n[c]c(NO)o1 + hydrogen atom ([H]); 121.4

CCCC#CCN(C)C

C-N: [CH2]C#CCCC + C[N]C; 67.7
C-C: ethyl radical ([CH2]C) + [CH2]C#CCN(C)C; 78.0
C-N: CCCC#CC[N]C + methyl radical ([CH3]); 80.4
C-H: CCCC#C[CH]N(C)C + hydrogen atom ([H]); 81.9
C-H: CC[CH]C#CCN(C)C + hydrogen atom ([H]); 89.2
C-C: methyl radical ([CH3]) + [CH2]CC#CCN(C)C; 90.8
C-H: [CH2]N(C)CC#CCCC + hydrogen atom ([H]); 93.4
C-H: C[CH]CC#CCN(C)C + hydrogen atom ([H]); 99.8
C-H: [CH2]CCC#CCN(C)C + hydrogen atom ([H]); 101.6
C-C: [C]#CCCC + [CH2]N(C)C; 115.7
C-C: [CH2]CC + [C]#CCN(C)C; 124.1